Enthalpies of homolysis, calculated (isolated molecules, 298.15 K, ±0.6 kcal/mol)

**CCCC(CN)C(N)=O**

bond  radicals formed                             enthalpy of homolysis (kcal/mol)
N-H   CCCC(CN)C([NH])=O + [H] (hydrogen atom)     112.5
C-H   [CH2]CCC(CN)C(N)=O + [H] (hydrogen atom)    101.4
N-H   CCCC(C[NH])C(N)=O + [H] (hydrogen atom)     99.9
C-N   CCCC([C]=O)CN + [NH2] (amino radical)       99.7
C-H   C[CH]CC(CN)C(N)=O + [H] (hydrogen atom)     98.7
C-H   CC[CH]C(CN)C(N)=O + [H] (hydrogen atom)     98.6
C-H   CCCC([CH]N)C(N)=O + [H] (hydrogen atom)     92.9
C-H   CCC[C](CN)C(N)=O + [H] (hydrogen atom)      91.8
C-C   [CH3] (methyl radical) + [CH2]CC(CN)C(N)=O  89.0
C-C   [CH2]C (ethyl radical) + [CH2]C(CN)C(N)=O   88.4
C-C   CCC[CH]CN + N[C]=O                          88.2
C-N   [CH2]C(CCC)C(N)=O + [NH2] (amino radical)   87.7
C-C   [CH2]CC + NC[CH]C(N)=O                      84.2
C-C   CCC[CH]C(N)=O + [CH2]N                      77.6

**O=COCCc1cccs1**

bond  radicals formed                         enthalpy of homolysis (kcal/mol)
C-H   O=COCCc1cc[c]s1 + [H] (hydrogen atom)   117.7
C-H   O=COCCc1[c]ccs1 + [H] (hydrogen atom)   115.5
C-H   O=COCCc1c[c]cs1 + [H] (hydrogen atom)   115.4
C-C   [CH2]COC=O + [c]1cccs1                  108.7
C-O   [CH]=O (formyl radical) + [O]CCc1cccs1  99.9
C-H   O=CO[CH]Cc1cccs1 + [H] (hydrogen atom)  98.9
C-H   O=[C]OCCc1cccs1 + [H] (hydrogen atom)   98.7
C-O   [O]C=O + [CH2]Cc1cccs1                  92.2
C-H   O=COC[CH]c1cccs1 + [H] (hydrogen atom)  86.1
C-C   [CH2]OC=O + [CH2]c1cccs1                75.0

**C=CCC=Cc1cccc(C(C)=O)c1**

bond  radicals formed                                    enthalpy of homolysis (kcal/mol)
C-C   [CH]=CCC=C + CC(=O)c1c[c]ccc1                      116.9
C-H   C=CCC=Cc1c[c]cc(C(C)=O)c1 + [H] (hydrogen atom)    112.7
C-H   C=CCC=Cc1cc[c]c(C(C)=O)c1 + [H] (hydrogen atom)    112.2
C-H   C=CCC=Cc1[c]ccc(C(C)=O)c1 + [H] (hydrogen atom)    112.2
C-H   [CH]=CCC=Cc1cccc(C(C)=O)c1 + [H] (hydrogen atom)   111.2
C-H   C=CCC=Cc1[c]c(C(C)=O)ccc1 + [H] (hydrogen atom)    111.2
C-H   C=CC[C]=Cc1cccc(C(C)=O)c1 + [H] (hydrogen atom)    108.4
C-H   C=[C]CC=Cc1cccc(C(C)=O)c1 + [H] (hydrogen atom)    108.1
C-H   C=CCC=[C]c1cccc(C(C)=O)c1 + [H] (hydrogen atom)    104.3
C-C   C=CCC=Cc1c[c]ccc1 + C[C]=O (acetyl radical)        97.8
C-H   [CH2]C(=O)c1cccc(C=CCC=C)c1 + [H] (hydrogen atom)  96.6
C-C   [CH2]C=C (allyl radical) + [CH]=Cc1cccc(C(C)=O)c1  87.5
C-C   C=CCC=Cc1cccc([C]=O)c1 + [CH3] (methyl radical)    84.9
C-C   [CH]=C (vinyl radical) + [CH2]C=Cc1cccc(C(C)=O)c1  81.5
C-H   C=C[CH]C=Cc1cccc(C(C)=O)c1 + [H] (hydrogen atom)   72.4

**COc1ccc(C=O)nc1**

bond  radicals formed                            enthalpy of homolysis (kcal/mol)
C-H   COc1c[c]c(C=O)nc1 + [H] (hydrogen atom)    114.5
C-H   COc1[c]cc(C=O)nc1 + [H] (hydrogen atom)    112.2
C-H   COc1[c]nc(C=O)cc1 + [H] (hydrogen atom)    106.3
C-O   C[O] (methoxy radical) + O=Cc1cc[c]cn1     103.0
C-H   [CH2]Oc1ccc(C=O)nc1 + [H] (hydrogen atom)  98.4
C-C   COc1cc[c]nc1 + [CH]=O (formyl radical)     95.9
C-H   COc1ccc([C]=O)nc1 + [H] (hydrogen atom)    93.2
C-O   [CH3] (methyl radical) + [O]c1ccc(C=O)nc1  67.0

**O=C1NC(=O)C(c2ccc([N+](=O)[O-])cc2)C1F**

bond  radicals formed                                                 enthalpy of homolysis (kcal/mol)
N-H   O=C1[N]C(=O)C(c2ccc([N+](=O)[O-])cc2)C1F + [H] (hydrogen atom)  122.0
C-H   O=C1NC(=O)C(c2c[c]c([N+](=O)[O-])cc2)C1F + [H] (hydrogen atom)  115.8
C-H   O=C1NC(=O)C(c2[c]cc([N+](=O)[O-])cc2)C1F + [H] (hydrogen atom)  113.5
C-F   O=C1[CH]C(c2ccc([N+](=O)[O-])cc2)C(=O)N1 + [F] (fluorine atom)  102.3
C-C   O=C1[CH]C(F)C(=O)N1 + O=[N+]([O-])c1cc[c]cc1                    98.4
C-H   O=C1NC(=O)C(c2ccc([N+](=O)[O-])cc2)[C]1F + [H] (hydrogen atom)  92.9
C-H   O=C1NC(=O)C(F)[C]1c1ccc([N+](=O)[O-])cc1 + [H] (hydrogen atom)  82.9
C-N   O=C1NC(=O)C(c2cc[c]cc2)C1F + O=[N+][O-]                         73.0

**CC(C)(C)c1ccccc1-c1ccccc1**

bond  radicals formed                                      enthalpy of homolysis (kcal/mol)
C-H   CC(C)(C)c1cc[c]cc1-c1ccccc1 + [H] (hydrogen atom)    112.8
C-H   CC(C)(C)c1ccccc1-c1cc[c]cc1 + [H] (hydrogen atom)    112.8
C-H   CC(C)(C)c1ccccc1-c1c[c]ccc1 + [H] (hydrogen atom)    112.5
C-H   CC(C)(C)c1c[c]ccc1-c1ccccc1 + [H] (hydrogen atom)    112.4
C-H   CC(C)(C)c1ccc[c]c1-c1ccccc1 + [H] (hydrogen atom)    112.3
C-H   CC(C)(C)c1ccccc1-c1[c]cccc1 + [H] (hydrogen atom)    112.1
C-C   CC(C)(C)c1[c]cccc1 + [c]1ccccc1 (phenyl radical)     110.0
C-H   CC(C)(C)c1[c]cccc1-c1ccccc1 + [H] (hydrogen atom)    109.6
C-H   [CH2]C(C)(C)c1ccccc1-c1ccccc1 + [H] (hydrogen atom)  100.3
C-C   C[C](C)C (tert-butyl radical) + [c]1ccccc1-c1ccccc1  91.6
C-C   [CH3] (methyl radical) + C[C](C)c1ccccc1-c1ccccc1    73.3

**CN(C)c1ccc2cc(CO)oc2c1**

bond  radicals formed                                      enthalpy of homolysis (kcal/mol)
C-H   CN(C)c1ccc2[c]c(CO)oc2c1 + [H] (hydrogen atom)       120.0
C-H   CN(C)c1[c]c2oc(CO)cc2cc1 + [H] (hydrogen atom)       113.9
C-H   CN(C)c1c[c]c2cc(CO)oc2c1 + [H] (hydrogen atom)       113.1
C-H   CN(C)c1[c]cc2cc(CO)oc2c1 + [H] (hydrogen atom)       111.5
C-C   CN(C)c1ccc2c[c]oc2c1 + [CH2]O                        108.1
O-H   CN(C)c1ccc2cc(C[O])oc2c1 + [H] (hydrogen atom)       106.2
C-N   C[N]C + OCc1cc2cc[c]cc2o1                            94.2
C-H   [CH2]N(C)c1ccc2cc(CO)oc2c1 + [H] (hydrogen atom)     90.0
C-H   CN(C)c1ccc2cc([CH]O)oc2c1 + [H] (hydrogen atom)      79.5
C-O   [CH2]c1cc2ccc(N(C)C)cc2o1 + [OH] (hydroxyl radical)  76.1
C-N   [CH3] (methyl radical) + C[N]c1ccc2cc(CO)oc2c1       67.6

**COc1cccc(OCC2CC2)c1**

bond  radicals formed                                enthalpy of homolysis (kcal/mol)
C-H   COc1[c]ccc(OCC2CC2)c1 + [H] (hydrogen atom)    113.6
C-H   COc1cc[c]c(OCC2CC2)c1 + [H] (hydrogen atom)    113.5
C-H   COc1[c]c(OCC2CC2)ccc1 + [H] (hydrogen atom)    113.5
C-H   COc1c[c]cc(OCC2CC2)c1 + [H] (hydrogen atom)    112.4
C-H   COc1cccc(OCC2[CH]C2)c1 + [H] (hydrogen atom)   108.9
C-H   COc1cccc(OC[C]2CC2)c1 + [H] (hydrogen atom)    107.8
C-O   C[O] (methoxy radical) + [c]1cccc(OCC2CC2)c1   101.8
C-O   COc1c[c]ccc1 + [O]CC1CC1                       101.5
C-H   [CH2]Oc1cccc(OCC2CC2)c1 + [H] (hydrogen atom)  97.6
C-C   [CH2]Oc1cccc(OC)c1 + [CH]1CC1                  97.2
C-H   COc1cccc(O[CH]C2CC2)c1 + [H] (hydrogen atom)   94.6
C-O   [CH3] (methyl radical) + [O]c1cccc(OCC2CC2)c1  63.7
C-O   COc1cccc([O])c1 + [CH2]C1CC1                   63.3